## Conformers, computed (isolated molecules, atoms numbered as in the SMILES, hydrogens last, machine-learned potential, ±0.4 kJ/mol)

### C=CO[C@@H](/C=C\B(O)O)C1CCC1

conformer,shape,relative energy (kJ/mol)
1,C1-C2-O3-C4 -8°; C2-O3-C4-C5 81°; O3-C4-C5-C6 24°; C5-C6-B7-O8 -96°; C6-B7-O8-H20 12°,0.00
2,C1-C2-O3-C4 -170°; C2-O3-C4-C5 74°; O3-C4-C5-C6 -136°; C5-C6-B7-O8 0°; C6-B7-O8-H20 179°,0.50
3,C1-C2-O3-C4 -169°; C2-O3-C4-C5 75°; O3-C4-C5-C6 -136°; C5-C6-B7-O8 -6°; C6-B7-O8-H20 180°,5.98

### C=CO[C@@H](/C=C/B(O)O)CC(=O)O

conformer,shape,relative energy (kJ/mol)
1,C1-C2-O3-C4 -8°; C2-O3-C4-C5 82°; O3-C4-C5-C6 6°; C5-C6-B7-O8 0°; C6-B7-O8-H20 180°,0.00
2,C1-C2-O3-C4 -8°; C2-O3-C4-C5 82°; O3-C4-C5-C6 8°; C5-C6-B7-O8 12°; C6-B7-O8-H20 3°,4.80
3,C1-C2-O3-C4 -7°; C2-O3-C4-C5 81°; O3-C4-C5-C6 8°; C5-C6-B7-O8 -177°; C6-B7-O8-H20 0°,5.97